# Calculated bond dissociation enthalpies of NCN1CCC(N)CC1 (gas phase, 298.15 K, machine-learned potential, ±2 kJ/mol)

bond	radicals formed	bond dissociation enthalpy (kJ/mol)
N-H	[NH]C1CCN(CN)CC1 + hydrogen atom, [H]	422
C-H	NCN1C[CH]C(N)CC1 + hydrogen atom, [H]	421
N-H	[NH]CN1CCC(N)CC1 + hydrogen atom, [H]	420
C-H	N[CH]N1CCC(N)CC1 + hydrogen atom, [H]	386
C-H	NCN1[CH]CC(N)CC1 + hydrogen atom, [H]	382
C-H	NCN1CC[C](N)CC1 + hydrogen atom, [H]	382
C-N	NCN1CC[CH]CC1 + amino radical, [NH2]	363
C-N	amino radical, [NH2] + [CH2]N1CCC(N)CC1	336
C-N	[CH2]N + NC1CC[N]CC1	322